Relaxed molecules: calculated positions (Å); atoms in no particular order

Positions:
C1 0.296 -0.182 0.330
N2 -1.507 0.342 -1.105
H3 -4.784 -0.445 -2.945
N4 -2.090 1.239 -1.941
C5 3.853 -1.337 3.152
H6 0.045 1.681 -0.783
H7 -1.662 2.137 -2.122
O8 3.802 0.768 1.981
O9 2.098 -0.696 1.731
H10 3.898 -2.290 2.629
H11 3.191 -1.459 4.007
C12 -0.398 0.705 -0.570
H13 -3.187 -1.172 -2.615
C14 3.299 -0.288 2.244
C15 1.461 0.171 0.880
C16 -3.260 0.967 -2.610
H17 -4.111 -0.490 -1.294
O18 -3.724 1.801 -3.359
H19 4.841 -1.040 3.486
H20 1.968 1.109 0.710
C21 -3.880 -0.376 -2.351
H22 -0.151 -1.143 0.545

Bonds of each atom but hydrogen, with their lengths:
C1: C12 1.442, C15 1.336, H22 1.081
N2: N4 1.358, C12 1.284
N4: N2 1.358, H7 1.011, C16 1.375
C5: H10 1.088, H11 1.088, C14 1.494, H19 1.084
O8: C14 1.199
O9: C14 1.368, C15 1.372
C12: C1 1.442, N2 1.284, H6 1.093
C14: C5 1.494, O8 1.199, O9 1.368
C15: C1 1.336, O9 1.372, H20 1.080
C16: N4 1.375, O18 1.213, C21 1.502
O18: C16 1.213
C21: H3 1.084, H13 1.088, C16 1.502, H17 1.088

Double bonds: C1=C15, N2=C12, O8=C14, C16=O18

SMILES: CC(=O)N/N=C/C=C/OC(C)=O

Atoms in the order of the SMILES: C21, C16, O18, N4, N2, C12, C1, C15, O9, C14, C5, O8

---

Positions:
C1 0.113 0.514 1.873
H2 -3.000 0.301 -0.327
F3 3.976 -1.692 0.458
H4 3.167 -2.802 1.909
C5 0.113 1.138 -1.341
C6 0.002 0.843 -2.692
H7 -1.833 0.859 2.909
C8 0.862 -0.629 1.332
H9 1.053 1.505 -0.950
H10 0.641 1.097 2.616
Cl11 -1.348 -0.024 -4.865
H12 0.839 0.984 -3.363
C13 -0.827 1.296 0.972
H14 -0.857 2.359 1.181
H15 -1.835 -0.522 1.719
H16 2.638 -0.349 2.423
C17 -2.157 0.452 -0.987
C18 -1.385 0.408 2.037
C19 -0.962 0.948 -0.471
C20 -2.287 0.153 -2.340
H21 -3.214 -0.230 -2.739
C22 2.107 -0.949 1.692
H23 0.357 -1.237 0.588
C24 -1.202 0.352 -3.180
C25 2.831 -2.118 1.130
H26 2.210 -2.659 0.418

Bonds of each atom but hydrogen, with their lengths:
C1: C8 1.470, H10 1.082, C13 1.519, C18 1.511
F3: C25 1.394
C5: C6 1.387, H9 1.082, C19 1.396
C6: C5 1.387, H12 1.082, C24 1.389
C8: C1 1.470, C22 1.335, H23 1.085
Cl11: C24 1.733
C13: C1 1.519, H14 1.084, C18 1.495, C19 1.490
C17: H2 1.081, C19 1.393, C20 1.392
C18: C1 1.511, H7 1.079, C13 1.495, H15 1.081
C19: C5 1.396, C13 1.490, C17 1.393
C20: C17 1.392, H21 1.079, C24 1.387
C22: C8 1.335, H16 1.085, C25 1.485
C24: C6 1.389, Cl11 1.733, C20 1.387
C25: F3 1.394, H4 1.090, C22 1.485, H26 1.089

Double bond: C8=C22
Aromatic bonds: C5:C6, C5:C19, C6:C24, C17:C19, C17:C20, C20:C24

SMILES: FC/C=C/[C@@H]1C[C@@H]1c1ccc(Cl)cc1

Atoms in the order of the SMILES: F3, C25, C22, C8, C1, C18, C13, C19, C17, C20, C24, Cl11, C6, C5

---

Positions:
C1 1.408 -2.190 0.738
Cl2 2.300 -3.584 1.237
C3 -1.071 2.307 0.594
H4 0.310 -2.068 2.573
C5 1.637 -1.645 -0.519
H6 -1.468 1.008 -3.341
N7 -1.243 1.591 -1.603
H8 -0.962 -0.073 1.863
H9 2.375 -2.089 -1.170
C10 0.910 -0.535 -0.924
H11 1.086 -0.116 -1.901
H12 -1.403 3.222 0.112
C13 -0.782 1.266 -0.449
F14 -2.090 1.873 1.439
H15 -0.197 2.493 1.217
C16 -0.037 0.046 -0.075
O17 -1.012 0.633 -2.585
C18 0.475 -1.632 1.600
C19 -0.236 -0.510 1.193

Bonds of each atom but hydrogen, with their lengths:
C1: Cl2 1.729, C5 1.389, C18 1.387
Cl2: C1 1.729
C3: H12 1.086, C13 1.502, F14 1.393, H15 1.089
C5: C1 1.389, H9 1.080, C10 1.387
N7: C13 1.284, O17 1.391
C10: C5 1.387, H11 1.078, C16 1.398
C13: C3 1.502, N7 1.284, C16 1.478
F14: C3 1.393
C16: C10 1.398, C13 1.478, C19 1.399
O17: H6 0.959, N7 1.391
C18: C1 1.387, H4 1.079, C19 1.389
C19: H8 1.080, C16 1.399, C18 1.389

Double bond: N7=C13
Aromatic bonds: C1:C5, C1:C18, C5:C10, C10:C16, C16:C19, C18:C19

SMILES: O/N=C(/CF)c1ccc(Cl)cc1

Atoms in the order of the SMILES: O17, N7, C13, C3, F14, C16, C10, C5, C1, Cl2, C18, C19

---

Positions:
H1 -3.012 2.939 -1.586
H2 0.341 1.614 2.734
C3 -0.873 2.776 -1.670
C4 0.326 -1.894 0.674
C5 0.030 0.561 -1.392
C6 -1.259 0.042 -1.225
C7 2.460 -1.297 2.381
H8 -3.352 0.519 -1.209
H9 3.291 -1.058 3.030
C10 -2.350 0.912 -1.317
H11 3.313 -3.137 1.701
H12 -1.071 -3.277 -0.245
C13 1.411 -2.768 0.783
C14 1.366 -0.432 2.300
S15 1.388 1.014 3.308
H16 0.880 -0.104 -1.352
C17 0.303 -0.739 1.457
C18 -2.166 2.270 -1.529
H19 1.222 2.311 -1.741
C20 0.226 1.915 -1.610
C21 -1.497 -1.394 -1.004
H22 -0.556 -0.083 1.410
H23 -2.340 -1.810 -1.542
C24 2.471 -2.464 1.629
H25 1.426 -3.676 0.197
N26 -0.511 5.312 -2.062
C27 -0.673 4.179 -1.889
C28 -0.789 -2.230 -0.227

Bonds of each atom but hydrogen, with their lengths:
C3: C18 1.396, C20 1.397, C27 1.434
C4: C13 1.397, C17 1.396, C28 1.472
C5: C6 1.400, H16 1.080, C20 1.385
C6: C5 1.400, C10 1.398, C21 1.472
C7: H9 1.081, C14 1.397, C24 1.388
C10: C6 1.398, H8 1.082, C18 1.387
C13: C4 1.397, C24 1.390, H25 1.081
C14: C7 1.397, S15 1.763, C17 1.391
S15: H2 1.336, C14 1.763
C17: C4 1.396, C14 1.391, H22 1.082
C18: H1 1.080, C3 1.396, C10 1.387
C20: C3 1.397, C5 1.385, H19 1.080
C21: C6 1.472, H23 1.083, C28 1.343
C24: C7 1.388, H11 1.080, C13 1.390
N26: C27 1.158
C27: C3 1.434, N26 1.158
C28: C4 1.472, H12 1.084, C21 1.343

Double bond: C21=C28
Triple bond: N26#C27
Aromatic bonds: C3:C18, C3:C20, C4:C13, C4:C17, C5:C6, C5:C20, C6:C10, C7:C14, C7:C24, C10:C18, C13:C24, C14:C17

SMILES: N#Cc1ccc(/C=C\c2cccc(S)c2)cc1

Atoms in the order of the SMILES: N26, C27, C3, C20, C5, C6, C21, C28, C4, C13, C24, C7, C14, S15, C17, C10, C18

---

Positions:
C1 -0.469 1.529 -1.305
H2 3.159 -0.159 -0.720
C3 0.733 -2.255 1.840
H4 -1.114 -0.959 -1.910
H5 -2.769 -0.796 -1.314
C6 0.382 0.899 -2.398
H7 1.836 -2.351 -0.001
C8 2.160 0.262 -0.625
N9 -1.530 0.813 -0.853
H10 -2.194 2.452 0.230
O11 1.553 -1.176 -2.429
C12 -1.720 -0.605 -1.084
C13 1.388 -0.111 -1.877
H14 0.683 -3.329 1.955
O15 -0.192 2.643 -0.880
C16 1.462 -0.323 0.585
C17 0.216 -0.046 2.637
C18 -2.346 1.378 0.204
H19 -0.235 0.606 3.372
H20 0.946 1.728 -2.826
H21 2.224 1.344 -0.528
H22 -0.207 0.428 -3.180
C23 0.868 0.504 1.536
H24 -1.447 -1.173 -0.191
H25 -3.393 1.153 0.004
C26 0.145 -1.425 2.790
H27 -2.071 0.952 1.170
H28 0.905 1.578 1.405
C29 1.387 -1.708 0.745
H30 -0.362 -1.851 3.645

Bonds of each atom but hydrogen, with their lengths:
C1: C6 1.522, N9 1.357, O15 1.224
C3: H14 1.081, C26 1.392, C29 1.388
C6: C1 1.522, C13 1.518, H20 1.090, H22 1.086
C8: H2 1.088, C13 1.517, C16 1.514, H21 1.088
N9: C1 1.357, C12 1.449, C18 1.450
O11: C13 1.211
C12: H4 1.084, H5 1.091, N9 1.449, H24 1.093
C13: C6 1.518, C8 1.517, O11 1.211
O15: C1 1.224
C16: C8 1.514, C23 1.393, C29 1.396
C17: H19 1.081, C23 1.393, C26 1.389
C18: N9 1.450, H10 1.085, H25 1.089, H27 1.091
C23: C16 1.393, C17 1.393, H28 1.083
C26: C3 1.392, C17 1.389, H30 1.081
C29: C3 1.388, H7 1.082, C16 1.396

Double bonds: C1=O15, O11=C13
Aromatic bonds: C3:C26, C3:C29, C16:C23, C16:C29, C17:C23, C17:C26

SMILES: CN(C)C(=O)CC(=O)Cc1ccccc1

Atoms in the order of the SMILES: C12, N9, C18, C1, O15, C6, C13, O11, C8, C16, C29, C3, C26, C17, C23

---

Positions:
H1 -1.272 -1.051 -0.344
C2 0.557 1.308 -1.106
H3 -1.584 1.651 -1.461
H4 0.774 -2.444 0.250
O5 3.058 0.245 -0.229
H6 -2.924 0.377 0.818
H7 1.556 1.626 -1.380
C8 -0.868 -0.266 0.283
H9 1.664 -1.960 -1.240
C10 -1.087 -0.444 1.767
H11 -1.633 1.616 1.167
S12 1.913 -0.347 0.494
C13 1.690 -2.014 -0.153
H14 -0.317 -0.080 2.431
H15 2.551 -2.587 0.180
C16 -1.881 0.578 1.010
O17 -0.431 2.838 -2.603
C18 0.403 0.319 -0.215
H19 -1.588 -1.341 2.094
C20 -0.576 1.977 -1.763

Bonds of each atom but hydrogen, with their lengths:
C2: H7 1.084, C18 1.340, C20 1.471
O5: S12 1.478
C8: H1 1.083, C10 1.511, C16 1.506, C18 1.485
C10: C8 1.511, H14 1.080, C16 1.499, H19 1.078
S12: O5 1.478, C13 1.802, C18 1.796
C13: H4 1.089, H9 1.089, S12 1.802, H15 1.087
C16: H6 1.079, C8 1.506, C10 1.499, H11 1.079
O17: C20 1.212
C18: C2 1.340, C8 1.485, S12 1.796
C20: C2 1.471, H3 1.102, O17 1.212

Double bonds: C2=C18, O5=S12, O17=C20

SMILES: C[S@@](=O)/C(=C/C=O)C1CC1

Atoms in the order of the SMILES: C13, S12, O5, C18, C2, C20, O17, C8, C10, C16